Bond lengths and angles (calculated, isolated molecules, atoms numbered as in the SMILES, hydrogens last):

C#CC[C@@H](OC(C)=O)C(=C)C

bond,length (Å)
C1#C2,1.205
C2-C3,1.459
C3-C4,1.532
C4-O5,1.446
O5-C6,1.348
C6-C7,1.499
C6=O8,1.204
C4-C9,1.501
C9=C10,1.333
C9-C11,1.499

angle,value (degrees)
C1-C2-C3,178.5
C2-C3-C4,111.9
C3-C4-O5,107.7
C3-C4-C9,113.9
O5-C4-C9,106.8
C4-O5-C6,116.1
O5-C6-C7,110.7
O5-C6-O8,123.8
C7-C6-O8,125.5
C4-C9-C10,119.6
C4-C9-C11,117.4
C10-C9-C11,123.0

N=C(CCl)CCN

bond,length (Å)
N1=C2,1.268
C2-C3,1.509
C3-Cl4,1.775
C2-C5,1.509
C5-C6,1.526
C6-N7,1.464

angle,value (degrees)
N1-C2-C3,126.5
N1-C2-C5,118.9
C3-C2-C5,114.5
C2-C3-Cl4,113.7
C2-C5-C6,111.4
C5-C6-N7,110.6